Bond strengths (computed, isolated molecules, 298.15 K, machine-learned potential, ±1.9 kJ/mol)

N#CCNS(=O)(=O)CF:

bond,radicals formed,bond dissociation enthalpy (kJ/mol)
C-C,[C]#N + [CH2]NS(=O)(=O)CF,465.2
C-N,[CH2]C#N + [NH]S(=O)(=O)CF,336.0
N-S,N#CC[NH] + O=[S](=O)CF,315.0
C-S,N#CCN[S](=O)=O + [CH2]F,298.5
C-F,[CH2]S(=O)(=O)NCC#N + [F],453.4
C-H,N#C[CH]NS(=O)(=O)CF + [H],368.8
N-H,N#CC[N]S(=O)(=O)CF + [H],437.4
C-H,N#CCNS(=O)(=O)[CH]F + [H],421.0

NC(CO)CS:

bond,radicals formed,bond dissociation enthalpy (kJ/mol)
C-N,[NH2] + OC[CH]CS,364.5
C-C,N[CH]CS + [CH2]O,336.3
C-O,[CH2]C(N)CS + [OH],402.4
C-C,N[CH]CO + [CH2]S,329.0
C-S,[CH2]C(N)CO + [SH],314.9
N-H,[NH]C(CO)CS + [H],423.4
C-H,N[C](CO)CS + [H],380.6
C-H,NC([CH]O)CS + [H],393.5
O-H,NC(C[O])CS + [H],442.6
C-H,NC([CH]S)CO + [H],394.5
S-H,NC(CO)C[S] + [H],362.2